# Bond dissociation enthalpy by substituent, computed (gas phase, 298.15 K, ±0.6 kcal/mol)

substituent: molecule; product; bond dissociation enthalpy (kcal/mol)
mercapto: COC(S)NC(=O)c1ccccc1; COC([NH])S + O=[C]c1ccccc1; 93.4
methylthio: COC(NC(=O)c1ccccc1)SC; COC([NH])SC + O=[C]c1ccccc1; 94.0
methylsulfonyl: COC(NC(=O)c1ccccc1)S(C)(=O)=O; COC([NH])S(C)(=O)=O + O=[C]c1ccccc1; 94.5
chloro: COC(Cl)NC(=O)c1ccccc1; COC([NH])Cl + O=[C]c1ccccc1; 95.3
carboxy: COC(NC(=O)c1ccccc1)C(=O)O; COC([NH])C(=O)O + O=[C]c1ccccc1; 96.0
carbamoyl: COC(NC(=O)c1ccccc1)C(N)=O; COC([NH])C(N)=O + O=[C]c1ccccc1; 96.2
H: COCNC(=O)c1ccccc1; COC[NH] + O=[C]c1ccccc1; 96.5
cyano: COC(C#N)NC(=O)c1ccccc1; COC([NH])C#N + O=[C]c1ccccc1; 96.8
formyl: COC(C=O)NC(=O)c1ccccc1; COC([NH])C=O + O=[C]c1ccccc1; 96.9
ethynyl: C#CC(NC(=O)c1ccccc1)OC; C#CC([NH])OC + O=[C]c1ccccc1; 97.0
methyl: COC(C)NC(=O)c1ccccc1; COC(C)[NH] + O=[C]c1ccccc1; 97.2
methoxy: COC(NC(=O)c1ccccc1)OC; COC([NH])OC + O=[C]c1ccccc1; 97.3
ethyl: CCC(NC(=O)c1ccccc1)OC; CCC([NH])OC + O=[C]c1ccccc1; 97.3
amino: COC(N)NC(=O)c1ccccc1; COC([NH])N + O=[C]c1ccccc1; 97.4
nitro: COC(NC(=O)c1ccccc1)[N+](=O)[O-]; COC([NH])[N+](=O)[O-] + O=[C]c1ccccc1; 97.5
dimethylamino: COC(NC(=O)c1ccccc1)N(C)C; COC([NH])N(C)C + O=[C]c1ccccc1; 97.5
acetamido: COC(NC(C)=O)NC(=O)c1ccccc1; COC([NH])NC(C)=O + O=[C]c1ccccc1; 97.5
phenyl: COC(NC(=O)c1ccccc1)c1ccccc1; COC([NH])c1ccccc1 + O=[C]c1ccccc1; 97.6
vinyl: C=CC(NC(=O)c1ccccc1)OC; C=CC([NH])OC + O=[C]c1ccccc1; 97.6
isopropyl: COC(NC(=O)c1ccccc1)C(C)C; COC([NH])C(C)C + O=[C]c1ccccc1; 97.7
tert-butyl: COC(NC(=O)c1ccccc1)C(C)(C)C; COC([NH])C(C)(C)C + O=[C]c1ccccc1; 97.8
acetoxy: COC(NC(=O)c1ccccc1)OC(C)=O; COC([NH])OC(C)=O + O=[C]c1ccccc1; 97.8
trifluoromethyl: COC(NC(=O)c1ccccc1)C(F)(F)F; COC([NH])C(F)(F)F + O=[C]c1ccccc1; 98.0
cyclopropyl: COC(NC(=O)c1ccccc1)C1CC1; COC([NH])C1CC1 + O=[C]c1ccccc1; 98.1
fluoro: COC(F)NC(=O)c1ccccc1; COC([NH])F + O=[C]c1ccccc1; 98.1
methoxycarbonyl: COC(=O)C(NC(=O)c1ccccc1)OC; COC(=O)C([NH])OC + O=[C]c1ccccc1; 98.4
hydroxymethyl: COC(CO)NC(=O)c1ccccc1; COC([NH])CO + O=[C]c1ccccc1; 98.6
hydroxy: COC(O)NC(=O)c1ccccc1; COC([NH])O + O=[C]c1ccccc1; 98.7
acetyl: COC(NC(=O)c1ccccc1)C(C)=O; COC([NH])C(C)=O + O=[C]c1ccccc1; 98.7
aminomethyl: COC(CN)NC(=O)c1ccccc1; COC([NH])CN + O=[C]c1ccccc1; 99.5